A distorted molecule: computed positions (bohr) and forces (hartree/bohr, ±0.00018); atoms in the order of the SMILES, hydrogens last

**O=[N+]([O-])CC(=S)OCCl**

Energy above the relaxed shape: 0.0917 hartree

atom x y z Fx Fy Fz
O1 -0.999 -3.157 3.175 0.0248 0.0238 0.0111
N2 1.200 -2.449 2.870 0.0304 -0.0817 0.0020
O3 3.136 -3.115 4.377 -0.0711 0.0418 -0.0576
C4 1.890 -1.980 -0.065 -0.0112 -0.0297 0.0108
C5 0.028 -0.469 -1.461 -0.0651 0.0295 0.0247
S6 -1.810 -1.358 -3.807 0.0266 0.0115 0.0165
O7 -0.644 1.622 0.180 0.1032 -0.0931 0.0080
C8 -1.881 3.578 -0.491 -0.1360 0.0072 -0.0686
Cl9 -0.718 5.309 -3.181 0.0051 0.0028 0.0155
H10 2.135 -3.759 -1.158 -0.0062 0.0034 0.0236
H11 3.646 -1.227 0.208 0.0460 0.0306 -0.0034
H12 -2.373 4.567 1.214 0.0065 0.0203 -0.0030
H13 -3.949 2.680 -1.365 0.0470 0.0336 0.0204